Geometry and vibrations, calculated (gas phase, Å, at the energy minimum):

**C=C[C@@H](C)CC(=O)OC, C7H12O2**

21
C=C[C@@H](C)CC(=O)OC
C 0.434 -1.268 0.369
O -0.518 -1.865 0.803
H 2.620 -1.666 2.689
H 1.411 -0.030 -1.074
H -0.894 0.312 -3.177
H -2.153 0.991 1.262
C -0.770 1.084 -2.418
H 0.345 -1.275 -1.736
O 1.607 -1.180 1.017
H 0.297 2.212 -0.116
H 0.147 1.631 -2.642
H 1.467 -2.917 2.146
H -1.627 -0.076 -0.820
H 0.863 -1.451 2.935
H -1.604 1.780 -2.495
C 1.633 -1.851 2.281
C 0.453 -0.533 -0.944
C -1.321 1.663 1.094
H -1.149 2.440 1.825
C -0.704 0.470 -1.024
C -0.538 1.530 0.024

Frequencies (harmonic, cm-1): 22, 66, 77, 137, 163, 204, 238, 294, 298, 316, 340, 420, 495, 638, 687, 746, 839, 900, 918, 944, 965, 1001, 1020, 1047, 1105, 1136, 1172, 1186, 1218, 1234, 1273, 1320, 1326, 1350, 1389, 1414, 1464, 1474, 1485, 1496, 1504, 1508, 1509, 1692, 1793, 3032, 3053, 3062, 3064, 3105, 3114, 3122, 3129, 3146, 3147, 3178, 3237
Zero-point energy: 113.2 kcal/mol
Entropy at 298.15 K (vibrations below 60 cm^-1 counted as 60): 423.3 J/(mol K)
Rotational constants (GHz): 2.609, 1.009, 0.872

**CSc1ncc(C(=O)O)c([N+](=O)[O-])n1, C6H5N3O4S**

19
CSc1ncc(C(=O)O)c([N+](=O)[O-])n1
O -0.070 -2.532 -2.226
N 0.485 0.666 0.392
C -1.900 -0.621 0.264
H -0.338 -3.273 -2.785
S -0.465 2.304 2.260
C -0.866 -1.060 -0.574
C 1.232 2.838 2.000
N 1.522 -0.648 -1.223
C -1.132 -2.197 -1.484
O 2.303 -1.437 -0.725
C -0.577 0.990 1.137
H 1.924 2.033 2.224
H -2.855 -1.127 0.222
O -2.196 -2.755 -1.546
N -1.776 0.384 1.112
O 1.640 -0.060 -2.281
H 1.374 3.175 0.978
H 1.384 3.664 2.690
C 0.312 -0.343 -0.436

Frequencies (harmonic, cm-1): 19, 55, 88, 104, 130, 134, 159, 173, 242, 244, 299, 352, 355, 396, 447, 512, 536, 587, 677, 703, 713, 744, 762, 785, 812, 822, 920, 984, 1000, 1008, 1095, 1171, 1217, 1247, 1264, 1339, 1368, 1401, 1432, 1456, 1469, 1481, 1563, 1623, 1640, 1804, 3065, 3164, 3171, 3200, 3775
Zero-point energy: 76.8 kcal/mol
Entropy at 298.15 K (vibrations below 60 cm^-1 counted as 60): 478.6 J/(mol K)
Rotational constants (GHz): 1.072, 0.437, 0.326